Computed conformers (isolated molecules, atoms numbered as in the SMILES, hydrogens last, ±0.1 kcal/mol)

CC(C)(C)COCOCF

conformer,shape,ΔE (kcal/mol)
1,C1-C2-C5-O6 180°; C2-C5-O6-C7 179°; C5-O6-C7-O8 -70°; O6-C7-O8-C9 -68°; C7-O8-C9-F10 -73°,0.00
2,C1-C2-C5-O6 61°; C2-C5-O6-C7 176°; C5-O6-C7-O8 69°; O6-C7-O8-C9 67°; C7-O8-C9-F10 73°,0.02
3,C1-C2-C5-O6 62°; C2-C5-O6-C7 179°; C5-O6-C7-O8 67°; O6-C7-O8-C9 61°; C7-O8-C9-F10 -89°,0.66
4,C1-C2-C5-O6 180°; C2-C5-O6-C7 177°; C5-O6-C7-O8 68°; O6-C7-O8-C9 -159°; C7-O8-C9-F10 -70°,2.40
5,C1-C2-C5-O6 61°; C2-C5-O6-C7 -178°; C5-O6-C7-O8 176°; O6-C7-O8-C9 -67°; C7-O8-C9-F10 -72°,2.58

C=C(/C=C/CO)[S@](C)=O

conformer,shape,ΔE (kcal/mol)
1,C1-C2-C3-C4 171°; C3-C4-C5-O6 122°; C4-C5-O6-H16 -56°; C1-C2-S7-C8 108°,0.00
2,C1-C2-C3-C4 171°; C3-C4-C5-O6 -121°; C4-C5-O6-H16 61°; C1-C2-S7-C8 108°,0.04
3,C1-C2-C3-C4 168°; C3-C4-C5-O6 -2°; C4-C5-O6-H16 176°; C1-C2-S7-C8 107°,0.27
4,C1-C2-C3-C4 -40°; C3-C4-C5-O6 -5°; C4-C5-O6-H16 -67°; C1-C2-S7-C8 115°,1.11
5,C1-C2-C3-C4 -38°; C3-C4-C5-O6 2°; C4-C5-O6-H16 -178°; C1-C2-S7-C8 116°,1.30

C=C(/C=C\CO)[S@](C)=O

conformer,shape,ΔE (kcal/mol)
1,C1-C2-C3-C4 -102°; C3-C4-C5-O6 -108°; C4-C5-O6-H16 72°; C1-C2-S7-C8 -123°; hydrogen bond O6-H···O9 1.93 Å,0.00
2,C1-C2-C3-C4 -106°; C3-C4-C5-O6 1°; C4-C5-O6-H16 -69°; C1-C2-S7-C8 -121°; hydrogen bond O6-H···O9 1.80 Å,0.79
3,C1-C2-C3-C4 -43°; C3-C4-C5-O6 -139°; C4-C5-O6-H16 65°; C1-C2-S7-C8 113°,2.33
4,C1-C2-C3-C4 -58°; C3-C4-C5-O6 115°; C4-C5-O6-H16 -57°; C1-C2-S7-C8 114°,3.13
5,C1-C2-C3-C4 -62°; C3-C4-C5-O6 -119°; C4-C5-O6-H16 -69°; C1-C2-S7-C8 111°,3.22